## Reaction enthalpies from bond strengths (computed, isolated molecules, 298.15 K, bond dissociation enthalpies in kJ/mol, from a machine-learned potential, ±3 kJ/mol)

NCCC1CO1 + O → NO + CCC1CO1; broken N-C in NCCC1CO1 360, O-H in O 496; formed N-O in NO 266, C-H in CCC1CO1 426; ΔH 856 - 692 = 164 kJ/mol

NS(=O)(=O)c1cc([N+](=O)[O-])cc([N+](=O)[O-])c1 + ClCl → NS(=O)(=O)c1cc([N+](=O)[O-])c(Cl)c([N+](=O)[O-])c1 + Cl; broken C-H in NS(=O)(=O)c1cc([N+](=O)[O-])cc([N+](=O)[O-])c1 498, Cl-Cl in ClCl 242; formed C-Cl in NS(=O)(=O)c1cc([N+](=O)[O-])c(Cl)c([N+](=O)[O-])c1 373, H-Cl in Cl 431; ΔH 740 - 804 = -64 kJ/mol

CCCNC(=O)c1cccc(C(C)C)c1 + C → CC(C)C + CCCNC(=O)c1ccccc1; broken C-C in CCCNC(=O)c1cccc(C(C)C)c1 423, C-H in C 438; formed C-C in CC(C)C 369, C-H in CCCNC(=O)c1ccccc1 472; ΔH 861 - 841 = 20 kJ/mol